Interaction energies (calculated, isolated molecules, molecules kept rigid in the shapes that they have in contact, zero with the same shapes far apart, machine-learned potential, ±0.004 eV)

CC(=O)[O-] and C=C, O···C

distance (Å): interaction energy (eV)
- 2.87: -0.162
- 3.07: -0.293
- 3.27: -0.322
- 3.47: -0.306
- 3.67: -0.273
- 3.97: -0.219
- 4.27: -0.171
- 4.77: -0.113
- 5.27: -0.077
- 6.27: -0.040
- 7.27: -0.023
- 9.27: -0.011

C1=CCC=C1 and CC(C)C, C···C

- 3.51: -0.047
- 3.71: -0.099
- 3.91: -0.111
- 4.11: -0.105
- 4.31: -0.092
- 4.61: -0.070
- 4.91: -0.052
- 5.41: -0.030
- 5.91: -0.018
- 6.91: -0.007
- 7.91: -0.003
- 9.91: -0.001